Proton affinities, calculated (isolated molecules, 298.15 K, ±0.5 kcal/mol):

**OCc1ccncc1Cl**

ion formed: atom, proton affinity (kcal/mol)
OCc1cc[nH+]cc1Cl: N, 222.1
[OH2+]Cc1ccncc1Cl: O, 185.2

**CCc1cccc(OCc2ccccc2)c1**

CCc1cccc([OH+]Cc2ccccc2)c1: O, 197.7

**CC1CC(=O)N(C)C1**

CC1CC(=[OH+])N(C)C1: O, 218.8